Reaction enthalpies from bond strengths, computed (isolated molecules, 298.15 K, bond dissociation enthalpies in kJ/mol, ±1.7 kJ/mol)

acrolein (C=CC=O) + ammonia (N) -> C=CC(N)=O + hydrogen ([H][H]): ΔH -18.6 kJ/mol
  broken: C-H in acrolein (C=CC=O) 379.0, N-H in ammonia (N) 448.6
  formed: C-N in C=CC(N)=O 410.8, H-H in hydrogen ([H][H]) 435.4